## Enthalpies of isomers, computed (gas phase, 298.15 K)

### C11H18N2O (±0.6 kcal/mol)

isomer: enthalpy above the lowest of these (kcal/mol)
COC[C@@H](CN)Cc1ccc(N)cc1: 0.0
CC(C)CC(=O)[C@@H]1C[C@@H](C)CN1C#N: 0.5

### C4H7NO4S (±0.2 kcal/mol)

C[S@@](=O)[C@@H](O)/C=C/[N+](=O)[O-]: 0.0
C[S@@](=O)[C@H](O)/C=C\[N+](=O)[O-]: 0.4
C[S@@](=O)[C@H](O)/C=C/[N+](=O)[O-]: 0.8
C[S@@](=O)[C@@H](O)/C=C\[N+](=O)[O-]: 2.1

### C6H8O4 (±0.5 kcal/mol)

COC(=O)[C@@H](O)/C=C/C=O: 28.5
CC(=O)O/C(C)=C\C(=O)O: 0.0
O=C(O)/C=C/[C@@H](O)[C@@H]1CO1: 40.5
CC(=O)O[C@@H](O)/C=C/C=O: 19.6
O=C[C@@H](O)/C=C/C(=O)CO: 37.9
COC(=O)/C(C)=C/C(=O)O: 4.6
O=C(/C=C/C(O)O)[C@@H]1CO1: 56.6
CC(=O)/C=C\[C@@H](O)C(=O)O: 10.7

### C11H15ClFN5O2S (±0.3 kcal/mol)

O=C(Nc1cnn[nH]1)[C@@]12OCNC[C@@H]1C[C@H](Cl)S[C@@H]2CF: 2.6
O=C(Nc1cnn[nH]1)[C@@]12OCNC[C@@H]1C[C@@H](Cl)S[C@@H]2CF: 1.4
O=C(Nc1cnn[nH]1)[C@@]12OCNC[C@@H]1C[C@@H](Cl)S[C@H]2CF: 0.0
O=C(Nc1cnn[nH]1)[C@@]12OCNC[C@@H]1C[C@H](Cl)S[C@H]2CF: 1.6

### C9H14O2S (±0.2 kcal/mol)

CC/C=C/C=C\C=C\S(C)(=O)=O: 1.4
CC/C=C/C=C/C=C/S(C)(=O)=O: 0.0
CC/C=C/C=C/C=C\S(C)(=O)=O: 2.2
CC/C=C/C=C\C=C/S(C)(=O)=O: 4.2

### C8H16ClN (±0.5 kcal/mol)

CN(C)[C@@H]1CCCC[C@H]1Cl: 1.8
CN(C)[C@@H]1CCC[C@@H](Cl)C1: 0.0
NC[C@@H](CCl)CC1CCC1: 15.6

### C5H8O2S2 (±0.4 kcal/mol)

O=C(O)[C@@H]1CCSCS1: 0.0
CSC(=O)CCC(=O)S: 4.1

### C16H26O3S (±0.9 kcal/mol)

CC[C@@H]1CCCC[C@H]1O[C@@]12C[C@@H]1[C@H](OC(C)=O)CCS2: 20.7
O=C(O)[C@@]12CCC[C@@H]1C[C@@H](COC1CCCCCC1)S2: 0.0